## Computed bonds broken and formed (isolated molecules, 298.15 K, bond dissociation enthalpies in kcal/mol, from a machine-learned potential, ±0.5 kcal/mol)

CCCCC(C)=O + Cl → CC(=O)CCCCCl + [H][H]
Broken: C-H in CCCCC(C)=O 101.3, Cl-H in Cl 103.0
Formed: C-Cl in CC(=O)CCCCCl 84.9, H-H in [H][H] 104.1
ΔH = 204.3 - 189.0 = 15.3 kcal/mol

CCCCCC(=O)O + CCl → CCC + O=C(O)CCCCl
Broken: C-C in CCCCCC(=O)O 88.6, C-Cl in CCl 83.6
Formed: C-C in CCC 89.0, C-Cl in O=C(O)CCCCl 85.7
ΔH = 172.2 - 174.7 = -2.5 kcal/mol

CCCCCN + ClCl → NCCCl + CCCCl
Broken: C-C in CCCCCN 89.0, Cl-Cl in ClCl 57.8
Formed: C-Cl in NCCCl 86.0, C-Cl in CCCCl 85.1
ΔH = 146.8 - 171.1 = -24.3 kcal/mol

CCCCOC + Br → COCCBr + CC
Broken: C-C in CCCCOC 89.4, Br-H in Br 87.2
Formed: C-Br in COCCBr 71.2, C-H in CC 101.0
ΔH = 176.6 - 172.2 = 4.4 kcal/mol